## Calculated isomers (gas phase, 298.15 K, machine-learned potential, ±0.013 eV)

### C14H24O2

{"isomer": "CC(C)(C)[C@@H]1C[C@H](C2CC2)CC[C@H]1C(=O)O", "relative_enthalpy_ev": 0.000}
{"isomer": "CC(C)(C)[C@@H]1C[C@H](C2CC2)CC[C@@H]1C(=O)O", "relative_enthalpy_ev": 0.005}
{"isomer": "CC(C)(C)[C@@H]1C[C@@H](C2CC2)CC[C@@H]1C(=O)O", "relative_enthalpy_ev": 0.077}
{"isomer": "CC(C)(C)[C@@H]1C[C@@H](C2CC2)CC[C@H]1C(=O)O", "relative_enthalpy_ev": 0.124}

### C17H27N3O3

{"isomer": "CN(C)[C@@H]1CO[C@@H](N[C@H]2CCCc3ccncc3OC2)[C@H]1CO", "relative_enthalpy_ev": 0.000}
{"isomer": "CN(C)[C@@H]1CO[C@@H](N[C@@H]2CCCc3ccncc3OC2)[C@H]1CO", "relative_enthalpy_ev": 0.050}
{"isomer": "CN(C)[C@@H]1CO[C@@H](N[C@H]2CCCc3ccncc3OC2)[C@@H]1CO", "relative_enthalpy_ev": 0.113}
{"isomer": "CN(C)[C@@H]1CO[C@@H](N[C@@H]2CCCc3ccncc3OC2)[C@@H]1CO", "relative_enthalpy_ev": 0.169}